# Enthalpies of isomers, calculated (gas phase, 298.15 K)

## C5H3F3N2O (±0.9 kJ/mol)

isomer	ΔH relative to the lowest isomer listed (kJ/mol)
N#C[C@H]1C(=O)N[C@@H]1C(F)(F)F	0
N#C[C@H]1C(=O)N[C@H]1C(F)(F)F	8

## C5H9ClN2O2 (±0.8 kJ/mol)

isomer	ΔH relative to the lowest isomer listed (kJ/mol)
NCCC(=O)O/N=C/CCl	0
NCCC(=O)O/N=C\CCl	2

## C7H4N2O2 (±2 kJ/mol)

isomer	ΔH relative to the lowest isomer listed (kJ/mol)
N#Cc1ccnc(C(=O)O)c1	0
N#Cc1cccc(C(=O)O)n1	1
C#Cc1nccc(C(=O)O)n1	154
C#Cc1ccnc(C(=O)O)n1	165
N#Cc1ccc([N+](=O)[O-])cc1	297